## Computed conformers of CCCC[P@](C)c1nnccc1[Si](C)(C)CNC(C)=O (gas phase, atoms numbered as in the SMILES, hydrogens last, machine-learned potential, ±0.4 kJ/mol)

conformer: shape, ΔE (kJ/mol)
- 1: C1-C2-C3-C4 -176°; C2-C3-C4-P5 77°; C3-C4-P5-C6 -179°; C4-P5-C7-N8 55°; C11-C12-Si13-C14 -121°, 0.0
- 2: C1-C2-C3-C4 -66°; C2-C3-C4-P5 -65°; C3-C4-P5-C6 -74°; C4-P5-C7-N8 63°; C11-C12-Si13-C14 -4°, 5.7
- 3: C1-C2-C3-C4 -175°; C2-C3-C4-P5 73°; C3-C4-P5-C6 174°; C4-P5-C7-N8 46°; C11-C12-Si13-C14 -116°, 5.9
- 4: C1-C2-C3-C4 -68°; C2-C3-C4-P5 172°; C3-C4-P5-C6 44°; C4-P5-C7-N8 87°; C11-C12-Si13-C14 106°, 13.9
- 5: C1-C2-C3-C4 56°; C2-C3-C4-P5 68°; C3-C4-P5-C6 28°; C4-P5-C7-N8 95°; C11-C12-Si13-C14 -7°, 15.6